**Enthalpies of homolysis (calculated, isolated molecules, 298.15 K, some bonds left out, machine-learned potential, ±2 kJ/mol)**

CCC1CCN(CO)CC1

bond: radicals formed, enthalpy of homolysis (kJ/mol)
C-N: CCC1CC[N]CC1 + [CH2]O, 345.4
C-C: ethyl radical ([CH2]C) + OCN1CC[CH]CC1, 368.9
C-C: methyl radical ([CH3]) + [CH2]C1CCN(CO)CC1, 375.0
C-O: [CH2]N1CCC(CC)CC1 + hydroxyl radical ([OH]), 382.6
C-H: CCC1C[CH]N(CO)CC1 + hydrogen atom ([H]), 387.9
C-H: CCC1CCN([CH]O)CC1 + hydrogen atom ([H]), 397.4
C-H: CC[C]1CCN(CO)CC1 + hydrogen atom ([H]), 409.3
C-H: C[CH]C1CCN(CO)CC1 + hydrogen atom ([H]), 413.3
C-H: CCC1[CH]CN(CO)CC1 + hydrogen atom ([H]), 420.5
C-H: [CH2]CC1CCN(CO)CC1 + hydrogen atom ([H]), 424.0
O-H: CCC1CCN(C[O])CC1 + hydrogen atom ([H]), 438.5

CCC1CCN(Cl)CC1

Cl-N: CCC1CC[N]CC1 + chlorine atom ([Cl]), 249.5
C-C: ethyl radical ([CH2]C) + ClN1CC[CH]CC1, 369.7
C-C: methyl radical ([CH3]) + [CH2]C1CCN(Cl)CC1, 374.6
C-H: CC[C]1CCN(Cl)CC1 + hydrogen atom ([H]), 409.3
C-H: C[CH]C1CCN(Cl)CC1 + hydrogen atom ([H]), 413.5
C-H: CCC1[CH]CN(Cl)CC1 + hydrogen atom ([H]), 419.6
C-H: [CH2]CC1CCN(Cl)CC1 + hydrogen atom ([H]), 424.2